One bond to hydrogen stretched or pressed: calculated positions (Å) and forces (kJ/mol/Å, ±0.9); atoms in the order of the SMILES, hydrogens last

molecule	bond	relaxed length (Å)	length (Å)	force on H, away from its neighbour (kJ/mol/Å)	energy above the relaxed shape (kJ/mol)
N#CC[C@H]1C=CCC[C@@H]1O	C3–H12	1.089	0.959	616.9	35.3
C=CS(=O)(=O)CCCc1ccccc1	C8–H23	1.088	0.957	620.8	35.7

# N#CC[C@H]1C=CCC[C@@H]1O

atom	x (Å)	y (Å)	z (Å)	Fx (kJ/mol/Å)	Fy (kJ/mol/Å)	Fz (kJ/mol/Å)
N1	-2.542	1.863	-1.397	1.8	-3.8	0.1
C2	-2.008	0.850	-1.556	1.6	14.1	-1.7
C3	-1.321	-0.431	-1.728	380.0	430.3	-115.4
C4	-0.104	-0.564	-0.802	9.4	9.3	-0.8
C5	0.926	0.495	-1.086	0.2	-2.3	0.5
C6	1.613	1.129	-0.136	2.3	1.9	-1.1
C7	1.458	0.836	1.326	-1.1	-1.6	1.1
C8	0.710	-0.475	1.552	1.2	1.4	-0.9
C9	-0.515	-0.542	0.660	0.3	-0.4	-0.9
O10	-1.282	-1.720	0.877	-0.5	-0.4	-1.0
H11	-1.012	-0.517	-2.769	5.9	7.3	-1.2
H12	-1.944	-1.136	-1.542	-398.7	-455.3	119.8
H13	0.320	-1.553	-1.002	-0.7	-0.1	0.3
H14	1.092	0.750	-2.127	-0.3	0.0	0.5
H15	2.319	1.900	-0.422	-0.5	-0.4	0.3
H16	2.439	0.796	1.801	0.1	0.2	0.1
H17	0.924	1.663	1.803	-0.3	0.1	0.2
H18	1.356	-1.323	1.316	0.4	-0.9	-0.1
H19	0.412	-0.570	2.598	-0.5	0.4	0.6
H20	-1.134	0.347	0.836	-0.3	0.4	-0.1
H21	-1.622	-1.699	1.773	-0.5	0.0	-0.3

# C=CS(=O)(=O)CCCc1ccccc1

atom	x (Å)	y (Å)	z (Å)	Fx (kJ/mol/Å)	Fy (kJ/mol/Å)	Fz (kJ/mol/Å)
C1	3.067	-0.365	3.477	-3.7	-0.4	2.1
C2	1.950	-0.555	2.783	1.3	-0.2	-1.0
S3	2.027	-0.817	1.046	5.4	5.9	2.6
O4	1.213	-1.964	0.755	-4.4	-3.6	-4.8
O5	3.404	-0.796	0.641	-1.7	0.0	0.3
C6	1.241	0.638	0.395	-2.4	-3.3	-0.6
C7	1.291	0.687	-1.131	-0.7	13.0	0.3
C8	0.351	-0.299	-1.834	-163.4	554.8	-126.1
C9	-1.090	-0.091	-1.449	-4.5	9.8	-3.7
C10	-1.804	1.001	-1.947	-1.5	-1.1	1.0
C11	-3.123	1.222	-1.571	-0.3	-1.0	1.3
C12	-3.750	0.349	-0.685	2.2	1.5	-2.3
C13	-3.049	-0.741	-0.185	-0.9	0.1	-0.5
C14	-1.728	-0.960	-0.564	4.4	0.1	-1.0
H15	4.021	-0.337	2.973	1.9	-0.1	-1.1
H16	3.040	-0.253	4.552	0.2	0.2	-1.2
H17	0.960	-0.616	3.214	0.5	0.0	0.2
H18	1.786	1.474	0.830	1.1	1.6	0.1
H19	0.215	0.642	0.768	0.2	0.0	-0.2
H20	2.318	0.521	-1.457	0.4	-0.6	-0.6
H21	1.022	1.704	-1.421	1.7	-1.3	1.1
H22	0.464	-0.157	-2.910	-2.6	7.8	-1.0
H23	0.613	-1.197	-1.632	169.1	-582.4	132.7
H24	-1.323	1.678	-2.644	-0.5	-0.4	0.7
H25	-3.663	2.069	-1.970	-0.1	-0.1	-0.1
H26	-4.777	0.518	-0.394	-1.1	0.0	0.7
H27	-3.531	-1.426	0.499	-0.2	-0.4	0.6
H28	-1.178	-1.804	-0.167	-0.6	0.1	0.4